# Bond dissociation enthalpies (computed, gas phase, 298.15 K, some bonds left out, ±2 kJ/mol)

## N#CC1CCCC1S

bond: radicals formed | bond dissociation enthalpy (kJ/mol)
C-C: [C]#N + SC1[CH]CCC1 | 490.5
C-H: N#CC1[CH]CCC1S + [H] | 409.6
C-H: N#CC1C[CH]CC1S + [H] | 406.7
C-H: N#CC1CC[CH]C1S + [H] | 403.9
C-H: N#CC1CCC[C]1S + [H] | 385.9
S-H: N#CC1CCCC1[S] + [H] | 368.7
C-H: N#C[C]1CCCC1S + [H] | 367.8
C-S: N#CC1[CH]CCC1 + [SH] | 303.8

## NC(=O)C1CCCC1F

C-F: NC(=O)C1[CH]CCC1 + [F] | 472.3
N-H: [NH]C(=O)C1CCCC1F + [H] | 471.0
C-N: [NH2] + O=[C]C1CCCC1F | 416.3
C-H: NC(=O)C1CC[CH]C1F + [H] | 412.8
C-H: NC(=O)C1CCC[C]1F + [H] | 409.8
C-H: NC(=O)C1[CH]CCC1F + [H] | 409.6
C-H: NC(=O)C1C[CH]CC1F + [H] | 405.9
C-H: NC(=O)[C]1CCCC1F + [H] | 381.7
C-C: N[C]=O + FC1[CH]CCC1 | 354.6

## NC(=O)C1CCCC1N

N-H: [NH]C(=O)C1CCCC1N + [H] | 476.3
C-N: [NH2] + NC1CCCC1[C]=O | 424.6
N-H: [NH]C1CCCC1C(N)=O + [H] | 422.8
C-H: NC(=O)C1[CH]CCC1N + [H] | 407.5
C-H: NC(=O)C1CC[CH]C1N + [H] | 405.8
C-H: NC(=O)C1C[CH]CC1N + [H] | 405.2
C-H: N[C]1CCCC1C(N)=O + [H] | 383.3
C-H: NC(=O)[C]1CCCC1N + [H] | 379.1
C-C: N[C]=O + NC1[CH]CCC1 | 368.1
C-N: NC(=O)C1[CH]CCC1 + [NH2] | 364.6

## NC1CCCC1Br

N-H: [NH]C1CCCC1Br + [H] | 421.2
C-H: NC1[CH]CCC1Br + [H] | 407.8
C-H: NC1C[CH]CC1Br + [H] | 406.2
C-H: NC1CCC[C]1Br + [H] | 402.8
C-H: NC1CC[CH]C1Br + [H] | 392.4
C-N: [NH2] + BrC1[CH]CCC1 | 340.7
C-Br: NC1[CH]CCC1 + [Br] | 295.8

## NC1CCCC1C(=O)O

C-O: NC1CCCC1[C]=O + [OH] | 462.7
O-H: NC1CCCC1C([O])=O + [H] | 461.3
N-H: [NH]C1CCCC1C(=O)O + [H] | 424.8
C-H: NC1CC[CH]C1C(=O)O + [H] | 407.8
C-H: NC1[CH]CCC1C(=O)O + [H] | 406.1
C-H: NC1C[CH]CC1C(=O)O + [H] | 404.2
C-C: NC1[CH]CCC1 + O=[C]O | 384.3
C-H: NC1CCC[C]1C(=O)O + [H] | 377.1
C-H: N[C]1CCCC1C(=O)O + [H] | 376.9
C-N: [NH2] + O=C(O)C1[CH]CCC1 | 359.0

## NC1CCCC1C1CC1

C-H: NC1CCCC1C1[CH]C1 + [H] | 456.1
C-H: NC1CCCC1[C]1CC1 + [H] | 445.3
N-H: [NH]C1CCCC1C1CC1 + [H] | 418.9
C-H: NC1[CH]CCC1C1CC1 + [H] | 410.2
C-H: NC1CC[CH]C1C1CC1 + [H] | 404.5
C-C: NC1[CH]CCC1 + [CH]1CC1 | 403.8
C-H: NC1C[CH]CC1C1CC1 + [H] | 403.0
C-H: NC1CCC[C]1C1CC1 + [H] | 392.0
C-H: N[C]1CCCC1C1CC1 + [H] | 379.0
C-N: [NH2] + [CH]1CCCC1C1CC1 | 352.9